Computed positions (Å), a relaxed molecule. Atoms in no particular order

atom x y z
H1 -0.386 2.054 -1.954
H2 -1.474 2.774 -0.753
C3 -0.902 -2.270 -1.473
H4 1.948 0.048 -0.379
H5 -3.438 -0.366 -2.323
H6 3.206 1.657 0.988
H7 1.264 -1.975 -1.126
C8 0.911 -0.802 1.306
C9 -0.567 -0.787 -1.557
C10 1.805 0.067 0.691
H11 -3.603 1.349 -1.949
C12 1.431 0.162 3.448
C13 -2.887 0.562 -2.177
C14 0.276 -1.740 -0.750
H15 -2.365 0.815 -3.102
H16 1.277 0.196 4.517
H17 0.015 -1.436 3.137
C18 2.333 1.037 2.843
C19 -0.798 1.941 -0.950
H20 -0.121 -0.452 -2.489
C21 0.722 -0.753 2.688
O22 0.177 -1.743 0.641
H23 0.009 1.981 -0.220
C24 2.512 0.983 1.470
P25 -1.730 0.368 -0.761
H26 2.883 1.750 3.439
H27 -1.750 -2.533 -0.857
H28 -0.742 -2.889 -2.343

Bonds of each atom but hydrogen, with their lengths:
C3: C9 1.523, C14 1.480, H27 1.081, H28 1.080
C8: C10 1.390, C21 1.396, O22 1.366
C9: C3 1.523, C14 1.507, H20 1.086, P25 1.822
C10: H4 1.080, C8 1.390, C24 1.395
C12: H16 1.081, C18 1.395, C21 1.385
C13: H5 1.089, H11 1.088, H15 1.092, P25 1.839
C14: C3 1.480, H7 1.083, C9 1.507, O22 1.395
C18: C12 1.395, C24 1.386, H26 1.080
C19: H1 1.091, H2 1.091, H23 1.089, P25 1.838
C21: C8 1.396, C12 1.385, H17 1.081
O22: C8 1.366, C14 1.395
C24: H6 1.081, C10 1.395, C18 1.386
P25: C9 1.822, C13 1.839, C19 1.838

Aromatic bonds: C8:C10, C8:C21, C10:C24, C12:C18, C12:C21, C18:C24

SMILES: CP(C)[C@@H]1C[C@@H]1Oc1ccccc1

Atoms in the order of the SMILES: C19, P25, C13, C9, C3, C14, O22, C8, C21, C12, C18, C24, C10